Bond strengths (computed, gas phase, 298.15 K, ±0.02 eV)

O=C(O)CCP

bond: radicals formed; bond dissociation enthalpy (eV)
- C-P: [CH2]CC(=O)O + [PH2]; 3.062
- C-C: [CH2]C(=O)O + [CH2]P; 3.546
- P-H: O=C(O)CC[PH] + [H]; 3.550
- C-C: O=[C]O + [CH2]CP; 3.944
- C-H: O=C(O)[CH]CP + [H]; 3.952
- C-H: O=C(O)C[CH]P + [H]; 4.203
- C-O: O=[C]CCP + [OH]; 4.733
- O-H: [O]C(=O)CCP + [H]; 4.768

O=C(O)CPCOC(F)(F)F

- C-P: [CH2]C(=O)O + FC(F)(F)OC[PH]; 3.039
- C-P: O=C(O)C[PH] + [CH2]OC(F)(F)F; 3.111
- P-H: O=C(O)C[P]COC(F)(F)F + [H]; 3.598
- C-C: O=[C]O + [CH2]PCOC(F)(F)F; 3.876
- C-O: [CH2]PCC(=O)O + [O]C(F)(F)F; 3.985
- C-H: O=C(O)[CH]PCOC(F)(F)F + [H]; 3.992
- C-H: O=C(O)CP[CH]OC(F)(F)F + [H]; 4.204
- C-O: [O]CPCC(=O)O + F[C](F)F; 4.234
- C-O: O=[C]CPCOC(F)(F)F + [OH]; 4.741
- O-H: [O]C(=O)CPCOC(F)(F)F + [H]; 4.786
- C-F: O=C(O)CPCO[C](F)F + [F]; 5.596

O=C(O)CPCOc1ccccc1

- C-O: [CH2]PCC(=O)O + [O]c1ccccc1; 2.621
- C-P: O=C(O)C[PH] + [CH2]Oc1ccccc1; 3.004
- C-P: [CH2]C(=O)O + [PH]COc1ccccc1; 3.034
- P-H: O=C(O)C[P]COc1ccccc1 + [H]; 3.558
- C-C: O=[C]O + [CH2]PCOc1ccccc1; 3.882
- C-H: O=C(O)[CH]PCOc1ccccc1 + [H]; 3.976
- C-H: O=C(O)CP[CH]Oc1ccccc1 + [H]; 3.997
- C-O: [O]CPCC(=O)O + [c]1ccccc1; 4.112
- C-O: O=[C]CPCOc1ccccc1 + [OH]; 4.728
- O-H: [O]C(=O)CPCOc1ccccc1 + [H]; 4.728
- C-H: O=C(O)CPCOc1c[c]ccc1 + [H]; 4.878
- C-H: O=C(O)CPCOc1[c]cccc1 + [H]; 4.888
- C-H: O=C(O)CPCOc1cc[c]cc1 + [H]; 4.931

O=C(O)CP[N+](=O)[O-]

- N-P: O=C(O)C[PH] + O=[N+][O-]; 1.995
- C-P: [CH2]C(=O)O + O=[N+]([O-])[PH]; 3.085
- P-H: O=C(O)C[P][N+](=O)[O-] + [H]; 3.539
- C-C: O=[C]O + [CH2]P[N+](=O)[O-]; 3.846
- C-H: O=C(O)[CH]P[N+](=O)[O-] + [H]; 4.076
- C-O: O=[C]CP[N+](=O)[O-] + [OH]; 4.743
- O-H: [O]C(=O)CP[N+](=O)[O-] + [H]; 4.796